**Conformers, calculated (isolated molecules, atoms numbered as in the SMILES, hydrogens last, from a machine-learned potential, ±0.4 kJ/mol)**

**FC(F)(F)C[P@](CCl)c1conn1**

conformer	shape	energy above the lowest (kJ/mol)
1	F1-C2-C5-P6 -58°; C2-C5-P6-C7 -176°; C5-P6-C7-Cl8 73°; C5-P6-C9-C10 -132°	0.00
2	F1-C2-C5-P6 -62°; C2-C5-P6-C7 -87°; C5-P6-C7-Cl8 -170°; C5-P6-C9-C10 -138°	1.28
3	F1-C2-C5-P6 -63°; C2-C5-P6-C7 -84°; C5-P6-C7-Cl8 -48°; C5-P6-C9-C10 -155°	2.02
4	F1-C2-C5-P6 63°; C2-C5-P6-C7 -173°; C5-P6-C7-Cl8 -172°; C5-P6-C9-C10 -138°	2.39
5	F1-C2-C5-P6 -63°; C2-C5-P6-C7 -84°; C5-P6-C7-Cl8 -47°; C5-P6-C9-C10 19°	3.72

**FC(F)(F)CSC1CCCC1**

conformer	shape	energy above the lowest (kJ/mol)
1	F1-C2-C5-S6 -63°; C2-C5-S6-C7 76°; C5-S6-C7-C8 170°	0.00
2	F1-C2-C5-S6 -63°; C2-C5-S6-C7 72°; C5-S6-C7-C8 57°	0.58
3	F1-C2-C5-S6 54°; C2-C5-S6-C7 76°; C5-S6-C7-C8 146°	5.78
4	F1-C2-C5-S6 -61°; C2-C5-S6-C7 111°; C5-S6-C7-C8 -62°	6.71
5	F1-C2-C5-S6 -60°; C2-C5-S6-C7 -173°; C5-S6-C7-C8 -66°	7.88

**FC(F)(F)CSc1ccccc1S**

conformer	shape	energy above the lowest (kJ/mol)
1	F1-C2-C5-S6 -61°; C2-C5-S6-C7 83°; C5-S6-C7-C8 -109°; C11-C12-S13-H20 -162°	0.00
2	F1-C2-C5-S6 -65°; C2-C5-S6-C7 78°; C5-S6-C7-C8 73°; C11-C12-S13-H20 -175°	4.86
3	F1-C2-C5-S6 -176°; C2-C5-S6-C7 -156°; C5-S6-C7-C8 -109°; C11-C12-S13-H20 -165°	4.93
4	F1-C2-C5-S6 -62°; C2-C5-S6-C7 175°; C5-S6-C7-C8 -101°; C11-C12-S13-H20 8°	9.22